# Geometry, computed (isolated molecules, Å, at the energy minimum)

## C#CC[C@H]1C(=O)OC[C@H]1C=O, C8H8O3

19
C#CC[C@H]1C(=O)OC[C@H]1C=O C8H8O3
C 0.042 1.693 -2.837
C -0.519 1.453 -1.797
C -1.146 1.121 -0.520
C -0.108 0.616 0.476
C -0.716 0.155 1.787
O -1.701 0.560 2.325
O 0.068 -0.821 2.321
C 1.190 -1.071 1.469
C 0.768 -0.569 0.078
C 0.023 -1.683 -0.618
O -1.161 -1.877 -0.493
H 0.510 1.920 -3.763
H -1.913 0.364 -0.671
H -1.635 1.998 -0.099
H 0.564 1.442 0.732
H 2.051 -0.514 1.839
H 1.405 -2.137 1.511
H 1.633 -0.285 -0.518
H 0.646 -2.366 -1.222

Rotational constants (GHz): 1.684, 0.939, 0.786

## O=CCOC(=O)[C@H](O)Br, C4H5BrO4

14
O=CCOC(=O)[C@H](O)Br C4H5BrO4
O 2.072 -0.072 1.354
C 1.259 -0.810 1.841
C 0.053 -1.335 1.099
O 0.019 -0.864 -0.238
C -0.368 0.404 -0.368
O -0.726 1.122 0.528
C -0.337 0.872 -1.806
O -0.316 2.228 -1.882
Br -1.973 0.091 -2.623
H 1.345 -1.167 2.882
H -0.850 -1.051 1.639
H 0.108 -2.421 1.040
H 0.477 0.439 -2.374
H -0.763 2.565 -1.093

Rotational constants (GHz): 2.538, 0.576, 0.512

## C#C[C@H]1N[C@@H]1N, C4H6N2

12
C#C[C@H]1N[C@@H]1N C4H6N2
C 1.274 -2.347 0.933
C 0.536 -1.411 0.748
C -0.316 -0.270 0.539
N 0.257 1.097 0.674
C -0.124 0.585 -0.650
N -1.247 1.148 -1.317
H 1.917 -3.176 1.093
H -1.316 -0.357 0.940
H 1.259 1.015 0.809
H 0.677 0.304 -1.319
H -1.947 1.422 -0.640
H -0.971 1.987 -1.811

Rotational constants (GHz): 10.947, 2.137, 1.970

## CC(C)(C)[C@H]1C[C@@H](Cl)C(=O)O1, C8H13ClO2

24
CC(C)(C)[C@H]1C[C@@H](Cl)C(=O)O1 C8H13ClO2
C -0.359 1.174 1.420
C -0.700 0.786 -0.016
C -0.243 1.880 -0.979
C -2.210 0.592 -0.142
C -0.015 -0.516 -0.427
C 1.512 -0.543 -0.419
C 1.779 -2.019 -0.205
Cl 3.339 -2.397 0.524
C 0.607 -2.453 0.671
O 0.530 -3.398 1.393
O -0.401 -1.572 0.486
H 0.704 1.377 1.550
H -0.650 0.390 2.117
H -0.899 2.082 1.685
H -0.787 2.802 -0.775
H -0.438 1.601 -2.016
H 0.821 2.090 -0.874
H -2.730 1.515 0.113
H -2.558 -0.195 0.526
H -2.484 0.321 -1.163
H -0.385 -0.801 -1.417
H 1.946 -0.157 -1.337
H 1.905 0.019 0.426
H 1.716 -2.577 -1.139

Rotational constants (GHz): 1.802, 0.579, 0.500

## CCC1CCN(N(C)C)CC1, C9H20N2

31
CCC1CCN(N(C)C)CC1 C9H20N2
C -0.830 3.018 -2.615
C 0.353 2.205 -2.107
C -0.040 0.974 -1.297
C -0.804 1.323 -0.023
C -1.103 0.083 0.806
N 0.134 -0.609 1.125
N -0.110 -1.629 2.098
C -0.601 -2.886 1.551
C 1.085 -1.834 2.890
C 0.808 -1.061 -0.087
C 1.187 0.145 -0.931
H -0.499 3.838 -3.249
H -1.404 3.446 -1.794
H -1.504 2.393 -3.202
H 1.000 2.838 -1.491
H 0.959 1.881 -2.957
H -0.694 0.350 -1.921
H -1.743 1.825 -0.260
H -0.202 2.012 0.577
H -1.580 0.346 1.747
H -1.797 -0.565 0.245
H -1.461 -2.701 0.909
H 0.155 -3.440 0.979
H -0.927 -3.512 2.379
H 1.390 -0.884 3.321
H 0.856 -2.536 3.691
H 1.923 -2.246 2.310
H 0.168 -1.729 -0.685
H 1.700 -1.621 0.196
H 1.697 -0.188 -1.838
H 1.886 0.766 -0.366

Rotational constants (GHz): 2.802, 0.528, 0.501